**Bond strengths of O=C1CC(C(F)(F)F)CCN1Cc1ccccc1, calculated (isolated molecules, 298.15 K, machine-learned potential, ±3 kJ/mol)**

bond: radicals formed | bond dissociation enthalpy (kJ/mol)
C-C: O=C1C[CH]CCN1Cc1ccccc1 + F[C](F)F | 417.4
C-F: O=C1CC([C](F)F)CCN1Cc1ccccc1 + [F] | 534.3
C-N: O=C1CC(C(F)(F)F)CC[N]1 + [CH2]c1ccccc1 | 346.3
C-C: [CH2]N1CCC(C(F)(F)F)CC1=O + [c]1ccccc1 | 406.7
C-H: O=C1[CH]C(C(F)(F)F)CCN1Cc1ccccc1 + [H] | 398.7
C-H: O=C1C[C](C(F)(F)F)CCN1Cc1ccccc1 + [H] | 417.4
C-H: O=C1CC(C(F)(F)F)[CH]CN1Cc1ccccc1 + [H] | 420.4
C-H: O=C1CC(C(F)(F)F)C[CH]N1Cc1ccccc1 + [H] | 382.4
C-H: O=C1CC(C(F)(F)F)CCN1[CH]c1ccccc1 + [H] | 370.1
C-H: O=C1CC(C(F)(F)F)CCN1Cc1[c]cccc1 + [H] | 470.5
C-H: O=C1CC(C(F)(F)F)CCN1Cc1c[c]ccc1 + [H] | 471.1
C-H: O=C1CC(C(F)(F)F)CCN1Cc1cc[c]cc1 + [H] | 472.3